# Calculated reaction enthalpies from bond strengths (gas phase, 298.15 K, bond dissociation enthalpies in kJ/mol, from a machine-learned potential, ±2 kJ/mol)

NCc1coc(N)n1 + hydrogen bromide (Br) -> NCBr + Nc1ncco1: ΔH 16.7 kJ/mol
  broken: C-C in NCc1coc(N)n1 434.3, Br-H in hydrogen bromide (Br) 364.7
  formed: C-Br in NCBr 285.1, C-H in Nc1ncco1 497.2

NCc1coc(S)n1 + hydrogen chloride (Cl) -> NCc1nc(S)oc1Cl + hydrogen ([H][H]): ΔH 82.0 kJ/mol
  broken: C-H in NCc1coc(S)n1 510.2, Cl-H in hydrogen chloride (Cl) 431.1
  formed: C-Cl in NCc1nc(S)oc1Cl 423.9, H-H in hydrogen ([H][H]) 435.4